Isomers (calculated, isolated molecules, 298.15 K)

C14H22BF2NO5S (±1.4 kJ/mol):

isomer: relative enthalpy (kJ/mol)
- C=C[C@@H](NO)OC(=O)[C@@]1(B(O)O)C[C@H](C(F)F)C[C@@H]2CSCC[C@@H]21: 49
- C=C[C@@H](NO)OC(=O)[C@]1(B(O)O)C[C@@H](C(F)F)C[C@@H]2CSCC[C@H]21: 30
- C=C[C@@H](NO)OC(=O)[C@@]1(B(O)O)C[C@@H](C(F)F)C[C@@H]2CSCC[C@H]21: 26
- C=C[C@@H](NO)OC(=O)[C@@]1(B(O)O)C[C@H](C(F)F)C[C@@H]2CSCC[C@H]21: 0

C7H6F8S2 (±1.1 kJ/mol):

- FC(F)[C@@]1(C(F)(F)F)C[C@@](S)(C(F)(F)F)CS1: 1
- FC(F)[C@@]1(C(F)(F)F)C[C@](S)(C(F)(F)F)CS1: 0

C9H17NS (±2 kJ/mol):

- CSC1CCN(C2CC2)CC1: 142
- CS[C@@H]1CCC=C[C@H]1N(C)C: 128
- CS[C@@]12CCNCC[C@@H]1CC2: 126
- C=C([C@@H]1CCCCS1)N(C)C: 111
- C1CNC[C@@H]2CCC[C@H]2SC1: 69
- C1CNCC[C@@H]2SCC[C@H]2C1: 58
- CN(C)[C@@]12CCC[C@@H]1CCS2: 52
- C1CS[C@@H]2CCCNC[C@@H]2C1: 47
- C1CC[C@@H]2SCNCC[C@@H]2C1: 46
- C1CN[C@@H]2CCCC[C@H]2SC1: 42
- C1CN[C@@H]2CCCSC[C@H]2C1: 36
- S[C@@H]1CCC[C@@H]2CCCN[C@H]21: 0

C10H14N2O3S (±3 kJ/mol):

- CSc1cccc(N(O)/C=N\OCCO)c1: 390
- NNc1cccc(S(=O)(=O)[C@@H]2CCOC2)c1: 189
- CN(Cc1ccncc1)C(=O)CS(C)(=O)=O: 48
- NS(=O)(=O)c1cccc(OC2CCCC2)n1: 44
- CS(=O)(=O)[C@@H](N)C(=O)NCc1ccccc1: 0

C8H8N2O4S3 (±3 kJ/mol):

- CS(=O)(=O)CS(=O)(=O)c1ccc2snnc2c1: 133
- NS(=O)(=O)c1ccc2sc(S(N)(=O)=O)cc2c1: 0

C8H15F2NO (±2 kJ/mol):

- CC(C)(C)[C@@H]1CON[C@H]1C(F)F: 232
- CO/C(CC(F)F)=N/CC(C)C: 115
- CC(C)(C)CNC(=O)CC(F)F: 0

C11H10O2 (±1 kJ/mol):

- O=C/C=C/C=C\C=C/c1ccco1: 16
- O=C/C=C/C=C/C=C\c1ccco1: 7
- O=C/C=C/C=C\C=C\c1ccco1: 7
- O=C/C=C/C=C/C=C/c1ccco1: 0

C5H7NO3 (±0.8 kJ/mol):

- O=C(O)/C=C/C=N\CO: 13
- O=C(O)/C=C\C=N\CO: 7
- O=C(O)/C=C/C=N/CO: 0